**Computed conformers (gas phase, atoms numbered as in the SMILES, hydrogens last, from a machine-learned potential, ±0.004 eV)**

**O=S(=O)(c1ccc2c3c(ccc2c1)CC3)c1cnccn1**

conformer	shape	relative energy (eV)
1	O1-S2-C4-C5 29°; O1-S2-C16-C17 124°	0.000
2	O1-S2-C4-C5 -26°; O1-S2-C16-C17 -6°	0.000
3	O1-S2-C4-C5 26°; O1-S2-C16-C17 5°	0.000
4	O1-S2-C4-C5 -165°; O1-S2-C16-C17 -105°	0.141

**C=CC[C@H](O)[C@H](O)CC(=O)O**

conformer	shape	relative energy (eV)
1	C1-C2-C3-C4 -14°; C2-C3-C4-O5 -63°; C3-C4-O5-H18 43°; C3-C4-C6-O7 -61°; C4-C6-O7-H20 178°; hydrogen bond O7-H···O10 2.06 Å	0.000
2	C1-C2-C3-C4 134°; C2-C3-C4-O5 53°; C3-C4-O5-H18 180°; C3-C4-C6-O7 -175°; C4-C6-O7-H20 -180°; hydrogen bond O7-H···O10 2.00 Å	0.006
3	C1-C2-C3-C4 -125°; C2-C3-C4-O5 -173°; C3-C4-O5-H18 -65°; C3-C4-C6-O7 169°; C4-C6-O7-H20 -25°; hydrogen bond O5-H···O10 1.84 Å; hydrogen bond O7-H···O5 2.05 Å	0.007
4	C1-C2-C3-C4 -109°; C2-C3-C4-O5 -59°; C3-C4-O5-H18 63°; C3-C4-C6-O7 -59°; C4-C6-O7-H20 179°; hydrogen bond O7-H···O10 2.05 Å	0.025
5	C1-C2-C3-C4 -123°; C2-C3-C4-O5 -63°; C3-C4-O5-H18 -65°; C3-C4-C6-O7 168°; C4-C6-O7-H20 -23°; hydrogen bond O5-H···O10 1.84 Å; hydrogen bond O7-H···O5 2.05 Å	0.028

**O=C(N[C@]12CCC[C@@H]1c1nnsc1O2)N(CO)c1ccccn1**

conformer	shape	relative energy (eV)
1	O1-C2-N3-C4 29°; C2-N3-C4-C5 -70°; O1-C2-N15-C16 9°; C2-N15-C16-O17 -75°; N15-C16-O17-H34 68°; hydrogen bond N3-H···N23 1.82 Å; hydrogen bond O17-H···O1 2.26 Å	0.000
2	O1-C2-N3-C4 8°; C2-N3-C4-C5 -61°; O1-C2-N15-C16 -3°; C2-N15-C16-O17 76°; N15-C16-O17-H34 -71°; hydrogen bond N3-H···N23 1.87 Å	0.058
3	O1-C2-N3-C4 5°; C2-N3-C4-C5 -67°; O1-C2-N15-C16 169°; C2-N15-C16-O17 75°; N15-C16-O17-H34 67°; hydrogen bond N3-H···O17 2.13 Å	0.158